**Tautomeric equilibria (calculated, gas phase, 298.15 K, from a machine-learned potential, ±2 kJ/mol)**

tautomer A: tautomer B | ΔH (A to B) (kJ/mol) | ΔG (A to B) (kJ/mol)
- COC(=O)c1cc(CO)n[nH]1: COC(=O)c1cc(CO)[nH]n1 | 9.2 | 9.5
- COC(=O)c1cc(CO)n[nH]1: COC(O)=C1C=C(CO)N=N1 | 131.7 | 133.3
- COC(=O)c1cc(CO)n[nH]1: COC(=O)C1C=C(CO)N=N1 | 133.7 | 132.8